## Conformers (calculated, gas phase, atoms numbered as in the SMILES, hydrogens last, machine-learned potential, ±0.004 eV)

### NCc1ccccc1C=O

| conformer | shape | energy above the lowest (eV) |
| --- | --- | --- |
| 1 | H11-N1-C2-C3 69°; N1-C2-C3-C4 105°; C7-C8-C9-O10 -172°; hydrogen bond N1-H···O10 2.26 Å | 0.000 |
| 2 | H11-N1-C2-C3 78°; N1-C2-C3-C4 102°; C7-C8-C9-O10 -171°; hydrogen bond N1-H···O10 2.26 Å | 0.036 |
| 3 | H11-N1-C2-C3 168°; N1-C2-C3-C4 -5°; C7-C8-C9-O10 -174° | 0.040 |
| 4 | H11-N1-C2-C3 -59°; N1-C2-C3-C4 0°; C7-C8-C9-O10 -179° | 0.073 |
| 5 | H11-N1-C2-C3 72°; N1-C2-C3-C4 8°; C7-C8-C9-O10 -3° | 0.114 |

### N#Cc1ccc(/C=N\OC(=O)CN)cc1

| conformer | shape | energy above the lowest (eV) |
| --- | --- | --- |
| 1 | C5-C6-C7-N8 -1°; C7-N8-O9-C10 179°; N8-O9-C10-O11 179°; O9-C10-C12-N13 -180°; C10-C12-N13-H21 -59° | 0.000 |
| 2 | C5-C6-C7-N8 3°; C7-N8-O9-C10 178°; N8-O9-C10-O11 -1°; O9-C10-C12-N13 179°; C10-C12-N13-H21 58° | 0.044 |
| 3 | C5-C6-C7-N8 171°; C7-N8-O9-C10 -180°; N8-O9-C10-O11 -2°; O9-C10-C12-N13 177°; C10-C12-N13-H21 57° | 0.046 |
| 4 | C5-C6-C7-N8 179°; C7-N8-O9-C10 -179°; N8-O9-C10-O11 -176°; O9-C10-C12-N13 170°; C10-C12-N13-H21 152° | 0.058 |